**Computed isomers of C7H14N2O (gas phase, 298.15 K, ±1.9 kJ/mol)**

isomer: ΔH relative to the lowest isomer listed (kJ/mol)
CN1CC[C@H](CN)CC1=O: 9.9
CC(=O)CCC(=N)N(C)C: 82.8
CC(=O)N1CCC(N)CC1: 0.0